Enthalpies of isomers, calculated (gas phase, 298.15 K)

C16H28N2O4 (±4 kJ/mol):

{"isomer": "CCO[C@@H]1COCN[C@@H]1C(=O)O[C@]12CCCCC[C@H]1CCN2", "delta_h_relative_to_the_lowest_isomer_listed_kj_per_mol": 0}
{"isomer": "CC[C@@]1(NC(=O)C2CCC2)CO[C@H](NC(C)=O)C[C@H](OC)C1", "delta_h_relative_to_the_lowest_isomer_listed_kj_per_mol": 11}
{"isomer": "CCO[C@@H]1CC[C@@H]2N[C@@](C(=O)OC)(N(CC)C3CCC3)O[C@@H]21", "delta_h_relative_to_the_lowest_isomer_listed_kj_per_mol": 131}

C9H12N4O (±1 kJ/mol):

{"isomer": "C=C/C=C(\\c1nc(C=O)n[nH]1)N(C)C", "delta_h_relative_to_the_lowest_isomer_listed_kj_per_mol": 0}
{"isomer": "C=C/C=C(/c1nc(C=O)n[nH]1)N(C)C", "delta_h_relative_to_the_lowest_isomer_listed_kj_per_mol": 11}

C13H20ClF2NO2P2 (±1.3 kJ/mol):

{"isomer": "CP(C)Cc1c(Cl)cncc1O[C@@](C)(F)OC[P@@](C)CF", "delta_h_relative_to_the_lowest_isomer_listed_kj_per_mol": 0}
{"isomer": "CP(C)Cc1c(Cl)cncc1O[C@@](C)(F)OC[P@](C)CF", "delta_h_relative_to_the_lowest_isomer_listed_kj_per_mol": 6}

C5H7BF4O2S (±1 kJ/mol):

{"isomer": "OB(O)[C@@]1(F)CCS[C@@H]1C(F)(F)F", "delta_h_relative_to_the_lowest_isomer_listed_kj_per_mol": 0}
{"isomer": "OB(O)[C@@]1(F)CCS[C@H]1C(F)(F)F", "delta_h_relative_to_the_lowest_isomer_listed_kj_per_mol": 9}

C3H6N2O5 (±1.9 kJ/mol):

{"isomer": "O=C(O)[C@@H](NCO)[N+](=O)[O-]", "delta_h_relative_to_the_lowest_isomer_listed_kj_per_mol": 0}
{"isomer": "N[C@@H](O)C(=O)OC[N+](=O)[O-]", "delta_h_relative_to_the_lowest_isomer_listed_kj_per_mol": 17}

C11H12BrCl (±2 kJ/mol):

{"isomer": "Clc1ccc([C@@H]2CC[C@H](Br)C2)cc1", "delta_h_relative_to_the_lowest_isomer_listed_kj_per_mol": 0}
{"isomer": "C=C[C@@H](Br)CCc1ccc(Cl)cc1", "delta_h_relative_to_the_lowest_isomer_listed_kj_per_mol": 60}
{"isomer": "C=CCC[C@@H](Br)c1ccc(Cl)cc1", "delta_h_relative_to_the_lowest_isomer_listed_kj_per_mol": 65}
{"isomer": "Clc1ccc([C@@H](Br)CC2CC2)cc1", "delta_h_relative_to_the_lowest_isomer_listed_kj_per_mol": 91}

C18H24N2O3 (±1.4 kJ/mol):

{"isomer": "CC(C)(C)N1C[C@@H](/C=N/O)C[C@@H]1C(=O)O/C=C\\c1ccccc1", "delta_h_relative_to_the_lowest_isomer_listed_kj_per_mol": 0}
{"isomer": "CC(C)(C)N1C[C@@H](/C=N/O)C[C@@H]1C(=O)O/C=C/c1ccccc1", "delta_h_relative_to_the_lowest_isomer_listed_kj_per_mol": 7}
{"isomer": "CC(C)(C)N1C[C@@H](/C=N/O)C[C@H]1C(=O)O/C=C/c1ccccc1", "delta_h_relative_to_the_lowest_isomer_listed_kj_per_mol": 7}
{"isomer": "CC(C)(C)N1C[C@@H](/C=N\\O)C[C@@H]1C(=O)O/C=C/c1ccccc1", "delta_h_relative_to_the_lowest_isomer_listed_kj_per_mol": 10}

C6H11BO2S (±0.8 kJ/mol):

{"isomer": "OB(O)[C@@H]1CSC[C@@H]2C[C@@H]21", "delta_h_relative_to_the_lowest_isomer_listed_kj_per_mol": 0}
{"isomer": "OB(O)[C@@H]1CSC[C@H]2C[C@H]21", "delta_h_relative_to_the_lowest_isomer_listed_kj_per_mol": 11}
{"isomer": "OB(O)[C@@H]1CSC[C@@H]2C[C@H]21", "delta_h_relative_to_the_lowest_isomer_listed_kj_per_mol": 93}